**Electron affinities of radicals, calculated (gas phase, 298.15 K, from a machine-learned potential, ±3 kJ/mol)**

radical: anion, electron affinity (kJ/mol)
- c1ccc(OC2CC[N]CCc3cccnc32)cc1: c1ccc(OC2CC[N-]CCc3cccnc32)cc1, 120